**Computed bond strengths of OCC1CS1 (gas phase, 298.15 K, some bonds left out, machine-learned potential, ±0.4 kcal/mol)**

bond: radicals formed, bond dissociation enthalpy (kcal/mol)
C-C: [CH2]O + [CH]1CS1, 91.0
C-H: OC[C]1CS1 + [H] (hydrogen atom), 101.6
C-H: OCC1[CH]S1 + [H] (hydrogen atom), 102.3
O-H: [O]CC1CS1 + [H] (hydrogen atom), 107.0